Effects of one substituent (calculated, gas phase)

**Length of the C-C bond**

| substituent | molecule | length of the C-C bond (Å) |
| --- | --- | --- |
| dihydroxyboryl | CSC(=O)CB(O)O | 1.501 |
| 2-hydroxyethyl | CSC(=O)CCCO | 1.507 |
| carbamoyl | CSC(=O)CC(N)=O | 1.511 |
| cyclopropyl | CSC(=O)CC1CC1 | 1.512 |
| chloromethyl | CSC(=O)CCCl | 1.516 |
| 4-pyridyl | CSC(=O)Cc1ccncc1 | 1.518 |
| ethynyl | C#CCC(=O)SC | 1.524 |
| amino | CSC(=O)CN | 1.525 |

**Length of the C-N bond**

| substituent | molecule | length of the C-N bond (Å) |
| --- | --- | --- |
| fluoro | NCS(=O)(=O)NCF | 1.409 |
| methoxy | COCNS(=O)(=O)CN | 1.426 |
| acetoxy | CC(=O)OCNS(=O)(=O)CN | 1.433 |
| trifluoromethyl | NCS(=O)(=O)NCC(F)(F)F | 1.443 |
| cyano | N#CCNS(=O)(=O)CN | 1.448 |
| amino | NCNS(=O)(=O)CN | 1.454 |
| aminomethyl | NCCNS(=O)(=O)CN | 1.462 |
| hydroxymethyl | NCS(=O)(=O)NCCO | 1.474 |

**Length of the C=O bond**

| substituent | molecule | length of the C=O bond (Å) |
| --- | --- | --- |
| trifluoromethyl | CC(=O)OCNC(=O)CC(F)(F)F | 1.212 |
| diazomethyl | CC(=O)OCNC(=O)CC=[N+]=[N-] | 1.213 |
| phenyl | CC(=O)OCNC(=O)Cc1ccccc1 | 1.213 |
| methylthio | CSCC(=O)NCOC(C)=O | 1.213 |
| methyl | CCC(=O)NCOC(C)=O | 1.214 |
| propynyl | CC#CCC(=O)NCOC(C)=O | 1.214 |
| fluoro | CC(=O)OCNC(=O)CF | 1.215 |
| dimethylamino | CC(=O)OCNC(=O)CN(C)C | 1.215 |